Computed positions (pm), a relaxed molecule. Atoms in the order of the SMILES, hydrogens last

| atom | x (pm) | y (pm) | z (pm) |
| --- | --- | --- | --- |
| C1 | -138.5 | -139.0 | -137.9 |
| N2 | -79.3 | -38.2 | -51.6 |
| C3 | 28.0 | -60.4 | 7.5 |
| F4 | 95.9 | -178.0 | -2.1 |
| C5 | 98.1 | 33.7 | 99.8 |
| C6 | 47.4 | 175.7 | 89.2 |
| Cl7 | 103.4 | 252.3 | -62.0 |
| H8 | -84.2 | -233.3 | -139.2 |
| H9 | -143.1 | -98.6 | -238.9 |
| H10 | -240.7 | -156.4 | -105.0 |
| H11 | 205.1 | 29.5 | 80.0 |
| H12 | 83.2 | -2.4 | 202.0 |
| H13 | -61.0 | 178.7 | 87.6 |
| H14 | 85.7 | 236.4 | 170.6 |

Bonds of each atom but hydrogen, with their lengths:
C1: N2 145.3, H8 108.8, H9 108.9, H10 108.8
N2: C1 145.3, C3 124.5
C3: N2 124.5, F4 136.1, C5 149.3
F4: C3 136.1
C5: C3 149.3, C6 151.2, H11 108.9, H12 109.4
C6: C5 151.2, Cl7 178.5, H13 108.5, H14 108.5
Cl7: C6 178.5

Double bond: N2=C3

SMILES: C/N=C(\F)CCCl